## Reaction energies (calculated, gas phase, 298.15 K, ±3 kJ/mol)

{"reaction": "CC(CC(=O)O)P(=O)(O)O + water, O ⇌ CC(CC=O)P(=O)(O)O + hydrogen peroxide, OO", "heat_of_reaction_kj_per_mol": 368, "gibbs_energy_of_reaction_kj_per_mol": 361}
{"reaction": "COC(O)CC(C)P(=O)(O)O ⇌ CC(CC=O)P(=O)(O)O + methanol, CO", "heat_of_reaction_kj_per_mol": 46, "gibbs_energy_of_reaction_kj_per_mol": -8}
{"reaction": "CC(CCN)C(=O)O + water, O ⇌ CC(CCN)C(=O)OO + hydrogen, [H][H]", "heat_of_reaction_kj_per_mol": 328, "gibbs_energy_of_reaction_kj_per_mol": 337}
{"reaction": "CC(CCN)C(=O)O + dimethyl sulfoxide, CS(C)=O ⇌ CC(CCN)C(=O)OO + dimethyl sulfide, CSC", "heat_of_reaction_kj_per_mol": 201, "gibbs_energy_of_reaction_kj_per_mol": 199}
{"reaction": "CC(C(N)=O)C(Cl)CN + hydrogen chloride, Cl ⇌ CC(CCN)C(N)=O + chlorine, ClCl", "heat_of_reaction_kj_per_mol": 127, "gibbs_energy_of_reaction_kj_per_mol": 124}
{"reaction": "CC(C)CCN + formamide, NC=O ⇌ CC(CCN)C(N)=O + methane, C", "heat_of_reaction_kj_per_mol": -48, "gibbs_energy_of_reaction_kj_per_mol": -34}
{"reaction": "CC(C(Cl)CN)N(C)C + hydrogen chloride, Cl ⇌ CC(CCN)N(C)C + chlorine, ClCl", "heat_of_reaction_kj_per_mol": 130, "gibbs_energy_of_reaction_kj_per_mol": 129}
{"reaction": "CC(CCN)N(C)CCl + hydrogen chloride, Cl ⇌ CC(CCN)N(C)C + chlorine, ClCl", "heat_of_reaction_kj_per_mol": 140, "gibbs_energy_of_reaction_kj_per_mol": 139}
{"reaction": "CC(C)P(C)(C)=O + ethylamine, CCN ⇌ CC(CCN)P(C)(C)=O + methane, C", "heat_of_reaction_kj_per_mol": -17, "gibbs_energy_of_reaction_kj_per_mol": -3}
{"reaction": "CC(C(Cl)CN)P(C)(C)=O + hydrogen chloride, Cl ⇌ CC(CCN)P(C)(C)=O + chlorine, ClCl", "heat_of_reaction_kj_per_mol": 125, "gibbs_energy_of_reaction_kj_per_mol": 123}
{"reaction": "CC(CC(N)Cl)S(C)(=O)=O + hydrogen chloride, Cl ⇌ CC(CCN)S(C)(=O)=O + chlorine, ClCl", "heat_of_reaction_kj_per_mol": 148, "gibbs_energy_of_reaction_kj_per_mol": 145}
{"reaction": "CC(CCN)S(=O)(=O)CCl + hydrogen chloride, Cl ⇌ CC(CCN)S(C)(=O)=O + chlorine, ClCl", "heat_of_reaction_kj_per_mol": 98, "gibbs_energy_of_reaction_kj_per_mol": 95}
{"reaction": "CC(Cl)(CCN)[N+](=O)[O-] + hydrogen chloride, Cl ⇌ CC(CCN)[N+](=O)[O-] + chlorine, ClCl", "heat_of_reaction_kj_per_mol": 107, "gibbs_energy_of_reaction_kj_per_mol": 101}
{"reaction": "NCCC(CCl)[N+](=O)[O-] + hydrogen chloride, Cl ⇌ CC(CCN)[N+](=O)[O-] + chlorine, ClCl", "heat_of_reaction_kj_per_mol": 110, "gibbs_energy_of_reaction_kj_per_mol": 107}
{"reaction": "CC(Cl)(CCO)C(=O)OO + hydrogen chloride, Cl ⇌ CC(CCO)C(=O)OO + chlorine, ClCl", "heat_of_reaction_kj_per_mol": 110, "gibbs_energy_of_reaction_kj_per_mol": 105}
{"reaction": "CCC(C)C(=O)OO + methanol, CO ⇌ CC(CCO)C(=O)OO + methane, C", "heat_of_reaction_kj_per_mol": -24, "gibbs_energy_of_reaction_kj_per_mol": -16}
{"reaction": "CC(CC(O)Cl)C(C)(C)C + hydrogen chloride, Cl ⇌ CC(CCO)C(C)(C)C + chlorine, ClCl", "heat_of_reaction_kj_per_mol": 148, "gibbs_energy_of_reaction_kj_per_mol": 145}
{"reaction": "CC(CCO)C(C)(C)CCl + hydrogen chloride, Cl ⇌ CC(CCO)C(C)(C)C + chlorine, ClCl", "heat_of_reaction_kj_per_mol": 120, "gibbs_energy_of_reaction_kj_per_mol": 119}
{"reaction": "ethane, CC + NC(=O)CCCO ⇌ CC(CCO)C(N)=O + methane, C", "heat_of_reaction_kj_per_mol": -16, "gibbs_energy_of_reaction_kj_per_mol": -10}
{"reaction": "CC(CC=O)C(N)=O + hydrogen, [H][H] ⇌ CC(CCO)C(N)=O", "heat_of_reaction_kj_per_mol": -70, "gibbs_energy_of_reaction_kj_per_mol": -32}
{"reaction": "CC(CC=O)C1CC1 + hydrogen, [H][H] ⇌ CC(CCO)C1CC1", "heat_of_reaction_kj_per_mol": -68, "gibbs_energy_of_reaction_kj_per_mol": -31}
{"reaction": "CC(Cl)(CCO)C1CC1 + hydrogen chloride, Cl ⇌ CC(CCO)C1CC1 + chlorine, ClCl", "heat_of_reaction_kj_per_mol": 135, "gibbs_energy_of_reaction_kj_per_mol": 129}
{"reaction": "CC(CC=O)N(C)C + hydrogen, [H][H] ⇌ CC(CCO)N(C)C", "heat_of_reaction_kj_per_mol": -81, "gibbs_energy_of_reaction_kj_per_mol": -41}
{"reaction": "C=CC(C)N(C)C + water, O ⇌ CC(CCO)N(C)C", "heat_of_reaction_kj_per_mol": -47, "gibbs_energy_of_reaction_kj_per_mol": 3}